Conformers, calculated (isolated molecules, atoms numbered as in the SMILES, hydrogens last, machine-learned potential, ±0.1 kcal/mol):

C=CCOC(=O)OCCOC:

conformer,shape,ΔE (kcal/mol)
1,C1-C2-C3-O4 -117°; C2-C3-O4-C5 -79°; C3-O4-C5-O6 -1°; O4-C5-O7-C8 179°; C5-O7-C8-C9 -81°,0.00
2,C1-C2-C3-O4 -117°; C2-C3-O4-C5 85°; C3-O4-C5-O6 6°; O4-C5-O7-C8 -179°; C5-O7-C8-C9 81°,0.14
3,C1-C2-C3-O4 -1°; C2-C3-O4-C5 178°; C3-O4-C5-O6 -1°; O4-C5-O7-C8 -172°; C5-O7-C8-C9 96°,0.16
4,C1-C2-C3-O4 -125°; C2-C3-O4-C5 -178°; C3-O4-C5-O6 0°; O4-C5-O7-C8 179°; C5-O7-C8-C9 -80°,0.23
5,C1-C2-C3-O4 -126°; C2-C3-O4-C5 -179°; C3-O4-C5-O6 -1°; O4-C5-O7-C8 179°; C5-O7-C8-C9 177°,0.36

C1CC[C@H]2OCS[C@H]3CCCCC[C@]23CC1:

conformer,shape,ΔE (kcal/mol)
1,differs in other angles,0.00
2,differs in other angles,1.65
3,C3 on C4 equatorial; C9 on C8 equatorial; C13 on C14 equatorial; C15 on C14 axial,2.31
4,differs in other angles,2.69
5,differs in other angles,3.71

CC(=O)/N=C/C=C/Cc1ccccc1:

conformer,shape,ΔE (kcal/mol)
1,C1-C2-N4-C5 140°; N4-C5-C6-C7 179°; C6-C7-C8-C9 0°; C7-C8-C9-C10 -91°,0.00
2,C1-C2-N4-C5 141°; N4-C5-C6-C7 179°; C6-C7-C8-C9 120°; C7-C8-C9-C10 -66°,0.16
3,C1-C2-N4-C5 139°; N4-C5-C6-C7 178°; C6-C7-C8-C9 118°; C7-C8-C9-C10 104°,0.20
4,C1-C2-N4-C5 -177°; N4-C5-C6-C7 179°; C6-C7-C8-C9 -1°; C7-C8-C9-C10 89°,0.81

CC(=O)/N=C/C=C\Cc1ccccc1:

conformer,shape,ΔE (kcal/mol)
1,C1-C2-N4-C5 -139°; N4-C5-C6-C7 -179°; C6-C7-C8-C9 -114°; C7-C8-C9-C10 -116°,0.00
2,C1-C2-N4-C5 -141°; N4-C5-C6-C7 178°; C6-C7-C8-C9 -109°; C7-C8-C9-C10 -102°,0.01
3,C1-C2-N4-C5 143°; N4-C5-C6-C7 -180°; C6-C7-C8-C9 -120°; C7-C8-C9-C10 -116°,0.14
4,C1-C2-N4-C5 143°; N4-C5-C6-C7 -179°; C6-C7-C8-C9 -123°; C7-C8-C9-C10 65°,0.17

CC(=O)/N=C\C=C/Cc1ccccc1:

conformer,shape,ΔE (kcal/mol)
1,C1-C2-N4-C5 -106°; N4-C5-C6-C7 178°; C6-C7-C8-C9 112°; C7-C8-C9-C10 -64°,0.00
2,C1-C2-N4-C5 109°; N4-C5-C6-C7 -178°; C6-C7-C8-C9 116°; C7-C8-C9-C10 -68°,0.05
3,C1-C2-N4-C5 108°; N4-C5-C6-C7 -179°; C6-C7-C8-C9 120°; C7-C8-C9-C10 -71°,0.08

CC(=O)/N=C\C=C\Cc1ccccc1:

conformer,shape,ΔE (kcal/mol)
1,C1-C2-N4-C5 -110°; N4-C5-C6-C7 -179°; C6-C7-C8-C9 3°; C7-C8-C9-C10 -81°,0.00
2,C1-C2-N4-C5 114°; N4-C5-C6-C7 -179°; C6-C7-C8-C9 116°; C7-C8-C9-C10 112°,0.26
3,C1-C2-N4-C5 -114°; N4-C5-C6-C7 178°; C6-C7-C8-C9 120°; C7-C8-C9-C10 -63°,0.39
4,C1-C2-N4-C5 113°; N4-C5-C6-C7 -178°; C6-C7-C8-C9 -120°; C7-C8-C9-C10 -102°,0.41
5,C1-C2-N4-C5 114°; N4-C5-C6-C7 -179°; C6-C7-C8-C9 -121°; C7-C8-C9-C10 -98°,0.44